## Electron affinities of radicals, calculated (isolated molecules, 298.15 K, from a machine-learned potential, ±0.02 eV)

radical: anion; electron affinity (eV)
- C#CC[N]CC: C#CC[N-]CC; 1.054
- CN(C)C1C=C[N]C=C1: CN(C)C1C=C[N-]C=C1; 1.743
- C=CC(C[O])COC: C=CC(C[O-])COC; 2.065
- [CH2]C(=O)NC=CCSC: [CH2-]C(=O)NC=CCSC; 2.099
- [CH2]C(=O)OCC(=O)Br: [CH2-]C(=O)OCC(=O)Br; 2.321
- CSCC=C[N]C(C)=O: CSCC=C[N-]C(C)=O; 2.586
- CC(=O)O[CH]C(=O)Br: CC(=O)O[CH-]C(=O)Br; 2.766
- [C]#CCNCC: [C-]#CCNCC; 3.001